# Calculated conformers (gas phase, atoms numbered as in the SMILES, hydrogens last, ±0.4 kJ/mol)

## NCCBC(F)(F)F

conformer: shape, ΔE (kJ/mol)
1: H9-N1-C2-C3 -64°; N1-C2-C3-B4 -176°; C2-C3-B4-C5 180°; C3-B4-C5-F6 -2°, 0.0
2: H9-N1-C2-C3 59°; N1-C2-C3-B4 180°; C2-C3-B4-C5 -180°; C3-B4-C5-F6 120°, 1.7
3: H9-N1-C2-C3 -59°; N1-C2-C3-B4 -62°; C2-C3-B4-C5 176°; C3-B4-C5-F6 -3°, 1.9

## NCCOc1cnncc1NOCO

1: H15-N1-C2-C3 -77°; N1-C2-C3-O4 178°; C2-C3-O4-C5 178°; C3-O4-C5-C6 2°; C9-C10-N11-O12 -33°, 0.0
2: H15-N1-C2-C3 164°; N1-C2-C3-O4 -66°; C2-C3-O4-C5 127°; C3-O4-C5-C6 74°; C9-C10-N11-O12 -24°; hydrogen bond N11-H···N1 2.03 Å, 1.3
3: H15-N1-C2-C3 61°; N1-C2-C3-O4 59°; C2-C3-O4-C5 81°; C3-O4-C5-C6 1°; C9-C10-N11-O12 27°, 2.9
4: H15-N1-C2-C3 -62°; N1-C2-C3-O4 -178°; C2-C3-O4-C5 -79°; C3-O4-C5-C6 -3°; C9-C10-N11-O12 32°, 4.5

## O=C(/C=C\c1ccc([N+](=O)[O-])cc1)OCS

1: O1-C2-C3-C4 -150°; C3-C4-C5-C6 41°; C7-C8-N9-O10 -179°; O1-C2-O14-C15 5°; C2-O14-C15-S16 75°, 0.0
2: O1-C2-C3-C4 9°; C3-C4-C5-C6 42°; C7-C8-N9-O10 1°; O1-C2-O14-C15 -1°; C2-O14-C15-S16 -77°, 0.3
3: O1-C2-C3-C4 149°; C3-C4-C5-C6 136°; C7-C8-N9-O10 179°; O1-C2-O14-C15 -1°; C2-O14-C15-S16 78°, 4.3
4: O1-C2-C3-C4 1°; C3-C4-C5-C6 -146°; C7-C8-N9-O10 1°; O1-C2-O14-C15 0°; C2-O14-C15-S16 -173°, 9.8
5: O1-C2-C3-C4 144°; C3-C4-C5-C6 133°; C7-C8-N9-O10 2°; O1-C2-O14-C15 -7°; C2-O14-C15-S16 -175°, 11.1

## C=CC/C=C/C=C/C#N

1: C1-C2-C3-C4 117°; C2-C3-C4-C5 117°; C4-C5-C6-C7 -180°, 0.0
2: C1-C2-C3-C4 116°; C2-C3-C4-C5 -10°; C4-C5-C6-C7 -180°, 0.0
3: C1-C2-C3-C4 10°; C2-C3-C4-C5 -117°; C4-C5-C6-C7 -180°, 0.6
4: C1-C2-C3-C4 120°; C2-C3-C4-C5 -118°; C4-C5-C6-C7 -179°, 1.8
5: C1-C2-C3-C4 116°; C2-C3-C4-C5 119°; C4-C5-C6-C7 31°, 13.0

## C=CC/C=C/C=C\C#N

1: C1-C2-C3-C4 -116°; C2-C3-C4-C5 -117°; C4-C5-C6-C7 180°, 0.0
2: C1-C2-C3-C4 116°; C2-C3-C4-C5 -8°; C4-C5-C6-C7 -179°, 0.6
3: C1-C2-C3-C4 -10°; C2-C3-C4-C5 117°; C4-C5-C6-C7 180°, 0.9
4: C1-C2-C3-C4 -119°; C2-C3-C4-C5 119°; C4-C5-C6-C7 180°, 1.9
5: C1-C2-C3-C4 -5°; C2-C3-C4-C5 124°; C4-C5-C6-C7 35°, 12.9

## C=CC/C=C\C=C/C#N

1: C1-C2-C3-C4 -12°; C2-C3-C4-C5 106°; C4-C5-C6-C7 179°, 0.0
2: C1-C2-C3-C4 116°; C2-C3-C4-C5 113°; C4-C5-C6-C7 -180°, 0.3
3: C1-C2-C3-C4 -123°; C2-C3-C4-C5 109°; C4-C5-C6-C7 -179°, 2.0
4: C1-C2-C3-C4 117°; C2-C3-C4-C5 132°; C4-C5-C6-C7 49°, 12.9
5: C1-C2-C3-C4 114°; C2-C3-C4-C5 126°; C4-C5-C6-C7 -55°, 13.4